Geometry (computed, gas phase, Å, at the energy minimum):

19
C6H9FN2O
H 0.0444 -0.7739 2.3464
F 1.0883 -2.2867 -0.3782
H -1.0546 2.1987 -0.6282
N 1.7361 -0.0683 1.3323
C 1.0147 0.7308 0.3346
C -1.7222 1.3574 -0.8336
H 2.5514 -0.4766 0.8934
H -0.7560 -2.1032 0.4209
H -2.7247 1.6286 -0.5132
C -1.7332 1.1289 -2.2928
C 0.1698 -1.5376 0.3538
H 1.3275 -1.9832 2.1450
O -1.3591 0.2063 -0.1219
N -1.7168 0.9392 -3.4329
H 0.4645 1.5223 0.8482
H 1.7115 1.1921 -0.3604
H 0.1587 -0.3216 -1.4275
C -0.0139 -0.2014 -0.3560
C 0.8137 -1.1518 1.6702

Structure: N#CCO[C@H]1CNC[C@@H]1F

19
C7H5N5O2
N -0.7347 1.2970 1.2820
C 0.3223 -1.5860 -0.7938
N -0.1750 1.4469 2.4364
H -2.3531 1.4532 -2.3402
O -1.3193 -0.0396 -1.4920
H 1.2481 0.4493 3.4804
N 1.2170 -2.1048 0.0493
N 0.5125 2.7661 -2.0950
H -2.0469 1.6996 -0.6017
O 0.1232 -2.2332 -1.9598
N 0.7235 0.4683 2.6251
C -0.4230 -0.4325 -0.5515
H 2.2021 -1.9794 1.8586
C -0.1860 0.1802 0.6822
C 1.4623 -1.5238 1.2167
C -0.4343 2.1483 -1.8557
H 0.7250 -2.9852 -1.9497
C 0.7627 -0.3705 1.5498
C -1.6263 1.3461 -1.5410

Structure: N#CCOc1c(O)ncc2[nH]nnc12

23
C6H11N3O2S
H 3.0260 0.1386 0.9540
H 1.7430 1.3331 -0.7446
O -0.5726 1.9800 -0.1532
H 2.8489 0.2237 -1.5657
C 1.9772 0.2799 -0.9165
N -2.0941 0.6360 2.8639
H -3.0474 -0.4953 0.0556
O -1.8823 1.0901 -2.0684
N 0.8878 -0.4328 -1.5964
H 1.1145 -1.0210 2.1585
S -1.3112 0.9135 -0.7630
C 0.9755 -0.4640 1.2344
C 2.2541 -0.4067 0.4106
C -0.3087 -0.6264 -0.8337
H 0.0161 -2.1060 0.4688
H -0.9739 -1.3015 -1.3743
H 0.6832 -0.0511 -2.5105
C -2.6901 0.4958 0.3280
H 0.6600 0.5425 1.5070
C -2.3480 0.5618 1.7390
H -3.4522 1.2341 0.0794
H 2.6203 -1.4186 0.2241
N -0.1262 -1.1057 0.5031

Structure: N#CCS(=O)(=O)C1NCCCN1

17
C6H6N2O2S
C 1.4650 -2.0181 -0.2895
O 0.2800 1.9488 -1.8395
C -0.6705 -1.3541 -0.1210
S -0.5656 1.2680 -0.9096
O -1.9750 1.1577 -1.1177
N -1.5733 0.9377 2.6022
C -1.0327 1.4945 1.7456
H -0.0800 -3.2988 0.3825
C 0.0763 -0.2952 -0.5889
C 1.4342 -0.7110 -0.6928
H 2.2600 -0.1198 -1.0456
C -0.3419 2.1512 0.6483
H -0.7465 3.1466 0.4674
H 0.7261 2.2182 0.8437
H 2.2798 -2.7158 -0.2283
H -1.7220 -1.4202 0.0908
N 0.1859 -2.3896 0.0525

Structure: N#CCS(=O)(=O)c1cc[nH]c1

24
C10H7N3O3S
C -2.9885 -0.9281 -1.1614
C -1.1438 -1.0700 0.3664
H -2.8435 0.7175 -2.5481
N -1.2155 0.7023 -1.3226
H 1.3283 -1.4478 2.6538
N 4.5536 0.0142 -0.2064
O 1.6670 1.6320 -1.9634
H 2.7898 2.1570 1.3223
N 1.2812 0.0306 1.2075
H -3.7132 -2.9092 0.1062
O -2.8801 -2.6567 0.5126
H 3.4082 2.9571 -0.1471
S 1.3988 1.9469 -0.5992
C -2.3615 0.2058 -1.7247
C -2.3829 -1.5696 -0.1130
C 3.8504 0.9075 0.0004
C 0.7511 -1.0555 1.8297
O 0.6912 3.1317 -0.2298
H -3.9335 -1.2734 -1.5591
C 2.9786 2.0413 0.2595
C -0.4301 -1.6321 1.4469
C 0.6280 0.5377 0.1995
C -0.6165 0.0600 -0.2902
H -0.8173 -2.4989 1.9604

Structure: N#CCS(=O)(=O)c1nccc2c(O)ccnc12

16
C6H4F2N2S2
C -1.3016 0.1526 -0.2287
H 0.2610 0.8241 -2.4004
F 1.8199 -2.4724 0.2953
N -0.0601 -0.2155 -0.1235
F 1.4525 -2.2308 2.4358
H -0.5725 2.2252 -3.1116
C -1.0326 -1.3060 1.6788
C 1.4551 -1.5772 1.2484
S -2.3627 -0.4728 0.9865
C 0.4188 2.6008 -1.3035
N 1.0052 3.3148 -0.6091
C -0.3298 1.7105 -2.1843
H 2.2105 -0.7941 1.2792
H -1.1361 -1.9206 2.5554
C 0.0900 -1.0461 0.9608
S -1.9176 1.2076 -1.4790

Structure: N#CCSc1nc(C(F)F)cs1